Tautomeric equilibria (calculated, isolated molecules, 298.15 K, from a machine-learned potential, ±0.3 kcal/mol)

| tautomer A | tautomer B | ΔH (A to B) (kcal/mol) | ΔG (A to B) (kcal/mol) |
| --- | --- | --- | --- |
| CSNC(=S)NN | CSNC(S)=NN | 10.2 | 10.5 |
| CSNC(=S)NN | CSN=C(S)NN | 11.1 | 10.9 |